Deprotonation enthalpy by substituent (calculated, isolated molecules, 298.15 K, ±0.6 kcal/mol)

| substituent | molecule | product | deprotonation enthalpy (kcal/mol) |
| --- | --- | --- | --- |
| nitro | CC(=O)NCNC(=O)NC[N+](=O)[O-] | CC(=O)NCNC(=O)N[CH-][N+](=O)[O-] | 341.3 |
| carboxy | CC(=O)NCNC(=O)NCC(=O)O | CC(=O)NCNC(=O)N[CH-]C(=O)O | 343.6 |
| methoxycarbonyl | COC(=O)CNC(=O)NCNC(C)=O | COC(=O)[CH-]NC(=O)NCNC(C)=O | 346.9 |
| formyl | CC(=O)NCNC(=O)NCC=O | CC(=O)NCNC(=O)N[CH-]C=O | 349.1 |
| acetyl | CC(=O)CNC(=O)NCNC(C)=O | CC(=O)[CH-]NC(=O)NCNC(C)=O | 349.8 |
| carbamoyl | CC(=O)NCNC(=O)NCC(N)=O | CC(=O)NCNC(=O)N[CH-]C(N)=O | 350.2 |
| cyano | CC(=O)NCNC(=O)NCC#N | CC(=O)NCNC(=O)N[CH-]C#N | 352.0 |
| methylsulfonyl | CC(=O)NCNC(=O)NCS(C)(=O)=O | CC(=O)NCNC(=O)N[CH-]S(C)(=O)=O | 353.1 |